Calculated conformers (gas phase, atoms numbered as in the SMILES, hydrogens last, ±0.4 kJ/mol)

Nc1cnnn1C(/C=N\O)=C\n1cccc1:

| conformer | shape | ΔE (kJ/mol) |
| --- | --- | --- |
| 1 | H17-N1-C2-C3 130°; N5-N6-C7-C8 57°; N6-C7-C8-N9 179°; C8-N9-O10-H21 178°; C7-C11-N12-C13 -149° | 0.0 |
| 2 | H17-N1-C2-C3 -157°; N5-N6-C7-C8 75°; N6-C7-C8-N9 173°; C8-N9-O10-H21 179°; C7-C11-N12-C13 16° | 3.5 |
| 3 | H17-N1-C2-C3 -2°; N5-N6-C7-C8 98°; N6-C7-C8-N9 17°; C8-N9-O10-H21 -175°; C7-C11-N12-C13 -177° | 8.1 |

Nc1cnsc1NC(=O)C#Cc1nccc([C@H](N)/C=N\O)n1:

| conformer | shape | ΔE (kJ/mol) |
| --- | --- | --- |
| 1 | H23-N1-C2-C3 61°; S5-C6-N7-C8 0°; C6-N7-C8-O9 0°; C15-C16-C17-N18 -142°; C16-C17-N18-H30 72° | 0.0 |
| 2 | H23-N1-C2-C3 60°; S5-C6-N7-C8 1°; C6-N7-C8-O9 0°; C15-C16-C17-N18 -140°; C16-C17-N18-H30 72° | 0.1 |
| 3 | H23-N1-C2-C3 59°; S5-C6-N7-C8 0°; C6-N7-C8-O9 1°; C15-C16-C17-N18 159°; C16-C17-N18-H30 153° | 0.7 |
| 4 | H23-N1-C2-C3 59°; S5-C6-N7-C8 0°; C6-N7-C8-O9 0°; C15-C16-C17-N18 -136°; C16-C17-N18-H30 72° | 1.4 |
| 5 | H23-N1-C2-C3 60°; S5-C6-N7-C8 0°; C6-N7-C8-O9 0°; C15-C16-C17-N18 -18°; C16-C17-N18-H30 -74° | 1.6 |

Nc1cnsc1OC1(O)CCNCC1:

| conformer | shape | ΔE (kJ/mol) |
| --- | --- | --- |
| 1 | H15-N1-C2-C3 25°; S5-C6-O7-C8 109°; C6-O7-C8-O9 77°; O7-C8-O9-H18 -71°; O7 on C8 equatorial; O9 on C8 axial | 0.0 |
| 2 | H15-N1-C2-C3 -165°; S5-C6-O7-C8 -48°; C6-O7-C8-O9 61°; O7-C8-O9-H18 67°; O7 on C8 equatorial; O9 on C8 axial | 0.9 |
| 3 | H15-N1-C2-C3 -43°; S5-C6-O7-C8 -104°; C6-O7-C8-O9 -66°; O7-C8-O9-H18 78°; O7 on C8 axial; O9 on C8 equatorial | 1.0 |
| 4 | H15-N1-C2-C3 -44°; S5-C6-O7-C8 40°; C6-O7-C8-O9 -59°; O7-C8-O9-H18 -66°; O7 on C8 equatorial; O9 on C8 axial | 2.1 |
| 5 | H15-N1-C2-C3 39°; S5-C6-O7-C8 69°; C6-O7-C8-O9 -64°; O7-C8-O9-H18 84°; O7 on C8 equatorial; O9 on C8 axial | 3.6 |

Nc1coc(C(O)(F)F)c1SCCc1cc(OC(F)(F)F)ncn1:

| conformer | shape | ΔE (kJ/mol) |
| --- | --- | --- |
| 1 | H25-N1-C2-C3 -151°; O4-C5-C6-O7 -72°; C5-C6-O7-H28 -20°; C5-C10-S11-C12 -110°; C10-S11-C12-C13 56°; hydrogen bond O7-H···N24 1.81 Å | 0.0 |
| 2 | H25-N1-C2-C3 -23°; O4-C5-C6-O7 -91°; C5-C6-O7-H28 9°; C5-C10-S11-C12 -112°; C10-S11-C12-C13 58°; hydrogen bond O7-H···N24 1.80 Å | 5.5 |
| 3 | H25-N1-C2-C3 -27°; O4-C5-C6-O7 44°; C5-C6-O7-H28 -174°; C5-C10-S11-C12 -112°; C10-S11-C12-C13 72° | 19.1 |
| 4 | H25-N1-C2-C3 -27°; O4-C5-C6-O7 151°; C5-C6-O7-H28 171°; C5-C10-S11-C12 -110°; C10-S11-C12-C13 76° | 21.0 |
| 5 | H25-N1-C2-C3 151°; O4-C5-C6-O7 122°; C5-C6-O7-H28 172°; C5-C10-S11-C12 111°; C10-S11-C12-C13 -66° | 25.2 |

Nc1conc1C[C@H]1CCCC[C@H]1O/C=N/O:

| conformer | shape | ΔE (kJ/mol) |
| --- | --- | --- |
| 1 | H18-N1-C2-C3 20°; N5-C6-C7-C8 -78°; C6-C7-C8-C9 173°; C12-C13-O14-C15 -75°; C13-O14-C15-N16 -6°; C7 on C8 equatorial; O14 on C13 axial | 0.0 |
| 2 | H18-N1-C2-C3 -10°; N5-C6-C7-C8 85°; C6-C7-C8-C9 61°; C12-C13-O14-C15 -81°; C13-O14-C15-N16 0°; C7 on C8 equatorial; O14 on C13 axial | 4.4 |
| 3 | H18-N1-C2-C3 11°; N5-C6-C7-C8 -68°; C6-C7-C8-C9 -170°; C12-C13-O14-C15 -75°; C13-O14-C15-N16 -177°; C7 on C8 equatorial; O14 on C13 axial | 5.0 |
| 4 | H18-N1-C2-C3 154°; N5-C6-C7-C8 84°; C6-C7-C8-C9 61°; C12-C13-O14-C15 -81°; C13-O14-C15-N16 0°; C7 on C8 equatorial; O14 on C13 axial | 5.9 |
| 5 | H18-N1-C2-C3 158°; N5-C6-C7-C8 -84°; C6-C7-C8-C9 139°; C12-C13-O14-C15 -131°; C13-O14-C15-N16 -6°; C7 on C8 equatorial; O14 on C13 axial; hydrogen bond N1-H···N16 2.03 Å | 8.8 |

Nc1conc1C[C@H]1CCCC[C@H]1O/C=N\O:

| conformer | shape | ΔE (kJ/mol) |
| --- | --- | --- |
| 1 | H18-N1-C2-C3 151°; N5-C6-C7-C8 -88°; C6-C7-C8-C9 103°; C12-C13-O14-C15 -77°; C13-O14-C15-N16 179°; C7 on C8 axial; O14 on C13 equatorial | 0.0 |
| 2 | H18-N1-C2-C3 20°; N5-C6-C7-C8 -82°; C6-C7-C8-C9 176°; C12-C13-O14-C15 -47°; C13-O14-C15-N16 -44°; C7 on C8 equatorial; O14 on C13 axial | 1.1 |
| 3 | H18-N1-C2-C3 -19°; N5-C6-C7-C8 12°; C6-C7-C8-C9 71°; C12-C13-O14-C15 -77°; C13-O14-C15-N16 174°; C7 on C8 equatorial; O14 on C13 axial | 4.4 |
| 4 | H18-N1-C2-C3 -32°; N5-C6-C7-C8 -71°; C6-C7-C8-C9 156°; C12-C13-O14-C15 -153°; C13-O14-C15-N16 -179°; C7 on C8 axial; O14 on C13 equatorial | 9.8 |